Conformers of NC[C@@H]1CCSCS[C@@]2(C(=O)O)N[C@@H](C(F)F)C[C@H]12, calculated (isolated molecules, atoms numbered as in the SMILES, hydrogens last, machine-learned potential, ±0.1 kcal/mol)

{"conformer": "1", "shape": "H20-N1-C2-C3 167°; N1-C2-C3-C4 -75°; S8-C9-C10-O11 -49°; C9-C10-O12-H31 -5°; N13-C14-C15-F16 -175°; hydrogen bond O12-H···N13 1.87 Å", "delta_e_kcal_per_mol": 0.00}
{"conformer": "2", "shape": "H20-N1-C2-C3 -51°; N1-C2-C3-C4 -57°; S8-C9-C10-O11 -77°; C9-C10-O12-H31 1°; N13-C14-C15-F16 67°; hydrogen bond O12-H···N13 1.84 Å", "delta_e_kcal_per_mol": 5.01}
{"conformer": "3", "shape": "H20-N1-C2-C3 62°; N1-C2-C3-C4 35°; S8-C9-C10-O11 -76°; C9-C10-O12-H31 1°; N13-C14-C15-F16 -54°; hydrogen bond N1-H···O11 2.00 Å; hydrogen bond O12-H···N13 1.82 Å", "delta_e_kcal_per_mol": 7.07}
{"conformer": "4", "shape": "H20-N1-C2-C3 93°; N1-C2-C3-C4 177°; S8-C9-C10-O11 -56°; C9-C10-O12-H31 -6°; N13-C14-C15-F16 64°; hydrogen bond O12-H···N13 1.81 Å", "delta_e_kcal_per_mol": 7.31}
{"conformer": "5", "shape": "H20-N1-C2-C3 -172°; N1-C2-C3-C4 -176°; S8-C9-C10-O11 -154°; C9-C10-O12-H31 -11°; N13-C14-C15-F16 63°", "delta_e_kcal_per_mol": 7.80}